# Conformers (computed, isolated molecules, atoms numbered as in the SMILES, hydrogens last, machine-learned potential, ±0.004 eV)

## CCOc1ccccc1[C@@H](O)c1ncno1

{"conformer": "1", "shape": "C1-C2-O3-C4 171°; C2-O3-C4-C5 13°; C8-C9-C10-O11 132°; C9-C10-O11-H27 52°; C9-C10-C12-N13 95°", "energy_above_the_lowest_ev": 0.000}
{"conformer": "2", "shape": "C1-C2-O3-C4 176°; C2-O3-C4-C5 8°; C8-C9-C10-O11 127°; C9-C10-O11-H27 63°; C9-C10-C12-N13 -111°", "energy_above_the_lowest_ev": 0.004}
{"conformer": "3", "shape": "C1-C2-O3-C4 177°; C2-O3-C4-C5 7°; C8-C9-C10-O11 121°; C9-C10-O11-H27 67°; C9-C10-C12-N13 -121°", "energy_above_the_lowest_ev": 0.004}
{"conformer": "4", "shape": "C1-C2-O3-C4 68°; C2-O3-C4-C5 23°; C8-C9-C10-O11 131°; C9-C10-O11-H27 51°; C9-C10-C12-N13 92°", "energy_above_the_lowest_ev": 0.037}

## CO[C@@](O)(Br)Cc1cccs1

{"conformer": "1", "shape": "C1-O2-C3-O4 -47°; O2-C3-O4-H15 -179°; O2-C3-C6-C7 177°; C3-C6-C7-C8 99°", "energy_above_the_lowest_ev": 0.000}
{"conformer": "2", "shape": "C1-O2-C3-O4 -48°; O2-C3-O4-H15 -83°; O2-C3-C6-C7 73°; C3-C6-C7-C8 100°", "energy_above_the_lowest_ev": 0.067}
{"conformer": "3", "shape": "C1-O2-C3-O4 180°; O2-C3-O4-H15 39°; O2-C3-C6-C7 56°; C3-C6-C7-C8 66°", "energy_above_the_lowest_ev": 0.075}
{"conformer": "4", "shape": "C1-O2-C3-O4 -48°; O2-C3-O4-H15 -78°; O2-C3-C6-C7 69°; C3-C6-C7-C8 -83°", "energy_above_the_lowest_ev": 0.093}
{"conformer": "5", "shape": "C1-O2-C3-O4 -50°; O2-C3-O4-H15 88°; O2-C3-C6-C7 -54°; C3-C6-C7-C8 -104°", "energy_above_the_lowest_ev": 0.094}